Computed vibrations (isolated molecules, harmonic):

**CC(=O)[C@@H]1CCCNCS[C@@H]1OC(F)(F)F, C9H14F3NO2S**

Harmonic vibrations (cm^-1): 34, 53, 58, 71, 98, 120, 142, 156, 193, 218, 228, 248, 280, 311, 326, 350, 414, 434, 455, 471, 510, 523, 580, 625, 632, 640, 661, 685, 732, 764, 798, 808, 878, 882, 902, 962, 968, 994, 1017, 1048, 1056, 1088, 1114, 1134, 1179, 1185, 1206, 1232, 1238, 1256, 1268, 1288, 1299, 1314, 1324, 1331, 1363, 1381, 1390, 1402, 1410, 1416, 1466, 1478, 1486, 1490, 1491, 1497, 1509, 1764, 2970, 2992, 3009, 3046, 3050, 3057, 3069, 3097, 3109, 3111, 3122, 3130, 3164, 3563
Zero-point energy: 621 kJ/mol
Entropy at 298.15 K (vibrations below 60 cm^-1 counted as 60): 533.2 J/(mol K)
Rotational constants (GHz): 0.629, 0.397, 0.308

**CC(=O)[C@@H]1CCCO[C@@H](/N=N/C2CCCCC2)C1, C14H24N2O2**

Harmonic vibrations (cm^-1): 12, 16, 41, 47, 62, 82, 93, 104, 173, 205, 206, 222, 228, 265, 301, 322, 346, 386, 392, 405, 434, 448, 476, 502, 508, 556, 591, 601, 615, 664, 802, 804, 823, 827, 861, 883, 895, 907, 916, 922, 945, 962, 971, 982, 1014, 1034, 1051, 1063, 1070, 1083, 1094, 1099, 1116, 1124, 1140, 1148, 1182, 1192, 1202, 1210, 1238, 1260, 1270, 1277, 1291, 1294, 1299, 1327, 1332, 1340, 1341, 1352, 1372, 1378, 1387, 1388, 1389, 1391, 1399, 1400, 1400, 1411, 1428, 1473, 1486, 1487, 1488, 1488, 1492, 1494, 1499, 1500, 1512, 1512, 1609, 1770, 3002, 3020, 3022, 3024, 3027, 3027, 3028, 3029, 3031, 3034, 3034, 3045, 3046, 3075, 3077, 3079, 3080, 3083, 3088, 3090, 3097, 3103, 3118, 3163
Zero-point energy: 980 kJ/mol
Entropy at 298.15 K (vibrations below 60 cm^-1 counted as 60): 577.8 J/(mol K)
Rotational constants (GHz): 0.741, 0.175, 0.150

**CC(=O)[C@@H]1CCCOC1, C7H12O2**

Harmonic vibrations (cm^-1): 38, 116, 119, 177, 244, 280, 322, 392, 446, 467, 548, 583, 614, 819, 868, 879, 913, 935, 953, 982, 1013, 1050, 1058, 1128, 1152, 1167, 1198, 1219, 1255, 1302, 1310, 1341, 1347, 1379, 1388, 1394, 1415, 1422, 1472, 1485, 1486, 1498, 1502, 1514, 1770, 2984, 2986, 3038, 3040, 3043, 3050, 3087, 3099, 3101, 3112, 3115, 3164
Zero-point energy: 483 kJ/mol
Entropy at 298.15 K (vibrations below 60 cm^-1 counted as 60): 388.8 J/(mol K)
Rotational constants (GHz): 3.218, 1.086, 0.932